# Calculated isomers (isolated molecules, 298.15 K)

## C9H10BrNO (±0.2 kcal/mol)

isomer: enthalpy above the lowest of these (kcal/mol)
COc1ccc(/C=N\CBr)cc1: 5.2
COc1ccc(/C=N/CBr)cc1: 0.0

## C7H7ClN2O4S (±0.7 kcal/mol)

O=[N+]([O-])CNS(=O)(=O)c1cccc(Cl)c1: 0.0
O=[N+]([O-])c1cccc(S(=O)(=O)NCCl)c1: 1.2

## C4H6Cl2 (±0.16 kcal/mol)

ClC/C=C/CCl: 0.0
ClC/C=C\CCl: 1.7

## C11H15N3O4 (±0.3 kcal/mol)

COC(=O)c1onc2c1[C@]1(C)O[C@H](NN)C[C@H]1C2: 17.4
COC(=O)c1onc2c1[C@]1(C)O[C@@H](NN)C[C@H]1C2: 17.0
COC(=O)c1onc2c1[C@]1(C)O[C@@H](NN)C[C@@H]1C2: 0.5
COC(=O)c1onc2c1[C@]1(C)O[C@H](NN)C[C@@H]1C2: 0.0

## C13H15NO (±0.2 kcal/mol)

CC(C)/C=C/[C@H](O)c1ccc(C#N)cc1: 0.0
CC(C)/C=C\[C@H](O)c1ccc(C#N)cc1: 1.7

## C6H7ClO3 (±0.2 kcal/mol)

CC(=O)[C@H]1C[C@@H](Cl)C(=O)O1: 0.0
CC(=O)[C@H]1C[C@H](Cl)C(=O)O1: 0.5